## Reaction enthalpies from bond strengths, computed (gas phase, 298.15 K, bond dissociation enthalpies in kJ/mol, from a machine-learned potential, ±3 kJ/mol)

CC(=O)NCOC(=O)c1cccc(C(=O)O)c1 + ClCl → Cl + CC(=O)NCOC(=O)c1cc(Cl)cc(C(=O)O)c1; broken H-C in CC(=O)NCOC(=O)c1cccc(C(=O)O)c1 473.6, Cl-Cl in ClCl 242.0; formed H-Cl in Cl 431.1, C-Cl in CC(=O)NCOC(=O)c1cc(Cl)cc(C(=O)O)c1 402.9; ΔH 715.6 - 834.0 = -118.4 kJ/mol

CC(=O)NCOC(=O)c1cccc(Cl)c1 + [H][H] → CC(=O)NCOC(=O)c1ccccc1 + Cl; broken C-Cl in CC(=O)NCOC(=O)c1cccc(Cl)c1 404.1, H-H in [H][H] 435.4; formed C-H in CC(=O)NCOC(=O)c1ccccc1 472.9, Cl-H in Cl 431.1; ΔH 839.5 - 904.0 = -64.5 kJ/mol

CC(=O)NCOC(=O)c1cccc(F)c1 + [H][H] → NCOC(=O)c1cccc(F)c1 + CC=O; broken N-C in CC(=O)NCOC(=O)c1cccc(F)c1 412.6, H-H in [H][H] 435.4; formed N-H in NCOC(=O)c1cccc(F)c1 433.8, C-H in CC=O 372.9; ΔH 848.0 - 806.7 = 41.3 kJ/mol

CC(=O)NCOC(=O)c1cccc(OC(C)=O)c1 + F → CC(=O)NCOC(=O)c1cccc(F)c1 + CC(=O)O; broken C-O in CC(=O)NCOC(=O)c1cccc(OC(C)=O)c1 418.5, F-H in F 570.3; formed C-F in CC(=O)NCOC(=O)c1cccc(F)c1 528.4, O-H in CC(=O)O 457.3; ΔH 988.8 - 985.7 = 3.1 kJ/mol